# Calculated effects of one substituent (gas phase, 298.15 K, ±3 kJ/mol)

## Bond dissociation enthalpy

substituent: molecule, product, bond dissociation enthalpy (kJ/mol)
ethynyl: C#CC(CC(C)=O)(OC)OC, C#CC([CH]C(C)=O)(OC)OC + [H], 399
H: COC(CC(C)=O)OC, COC([CH]C(C)=O)OC + [H], 398
ethyl: CCC(CC(C)=O)(OC)OC, CCC([CH]C(C)=O)(OC)OC + [H], 398
4-methoxyphenyl: COc1ccc(C(CC(C)=O)(OC)OC)cc1, COc1ccc(C([CH]C(C)=O)(OC)OC)cc1 + [H], 396
vinyl: C=CC(CC(C)=O)(OC)OC, C=CC([CH]C(C)=O)(OC)OC + [H], 400

## Exchange of bromine for amino with N

substituent: molecule, product, reaction enthalpy (kJ/mol)
4-cyanophenyl: CCCC(Br)c1ccc(C#N)cc1, CCCC(N)c1ccc(C#N)cc1 + Br, 16
hydroxymethyl: CCCC(Br)CO, CCCC(N)CO + Br, 20
ethyl: CCCC(Br)CC, CCCC(N)CC + Br, 28
H: CCCCBr, CCCCN + Br, 26
acetoxy: CCCC(Br)OC(C)=O, CCCC(N)OC(C)=O + Br, -6